## Enthalpies of homolysis, calculated (gas phase, 298.15 K, some bonds left out, ±0.5 kcal/mol)

### C=CCBr

bond: radicals formed; enthalpy of homolysis (kcal/mol)
- C-Br: allyl radical ([CH2]C=C) + bromine atom ([Br]); 56.1
- C-H: C=C[CH]Br + hydrogen atom ([H]); 85.5
- C-C: vinyl radical ([CH]=C) + [CH2]Br; 100.3
- C-H: C=[C]CBr + hydrogen atom ([H]); 106.6
- C-H: [CH]=CCBr + hydrogen atom ([H]); 111.7

### CC(C)c1cnn[nH]1

- C-C: methyl radical ([CH3]) + C[CH]c1cnn[nH]1; 77.1
- C-H: C[C](C)c1cnn[nH]1 + hydrogen atom ([H]); 85.9
- C-H: [CH2]C(C)c1cnn[nH]1 + hydrogen atom ([H]); 101.7
- N-H: CC(C)C1=CN=N[N]1 + hydrogen atom ([H]); 104.1
- C-C: isopropyl radical (C[CH]C) + [c]1cnn[nH]1; 110.4
- C-H: CC(C)c1[c]nn[nH]1 + hydrogen atom ([H]); 119.6

### C=CCNC(=O)COO

- O-O: C=CCNC(=O)C[O] + hydroxyl radical ([OH]); 43.5
- C-O: [CH2]C(=O)NCC=C + [O]O; 67.0
- C-H: C=C[CH]NC(=O)COO + hydrogen atom ([H]); 79.4
- C-N: allyl radical ([CH2]C=C) + [NH]C(=O)COO; 82.4
- O-H: C=CCNC(=O)CO[O] + hydrogen atom ([H]); 87.6
- C-C: vinyl radical ([CH]=C) + [CH2]NC(=O)COO; 93.6
- C-N: C=CC[NH] + O=[C]COO; 98.4
- N-H: C=CC[N]C(=O)COO + hydrogen atom ([H]); 108.8
- C-H: C=[C]CNC(=O)COO + hydrogen atom ([H]); 109.5
- C-H: [CH]=CCNC(=O)COO + hydrogen atom ([H]); 111.7